Effects of one substituent (calculated, isolated molecules, 298.15 K, ±0.5 kcal/mol)

**Bond dissociation enthalpy**

substituent: molecule; product; bond dissociation enthalpy (kcal/mol)
dimethylamino: CSC(NN(C)C)C(=O)O; CSC([N]N(C)C)C(=O)O + [H]; 79.4
2-thienyl: CSC(Nc1cccs1)C(=O)O; CSC([N]c1cccs1)C(=O)O + [H]; 80.8
4-(trifluoromethyl)phenyl: CSC(Nc1ccc(C(F)(F)F)cc1)C(=O)O; CSC([N]c1ccc(C(F)(F)F)cc1)C(=O)O + [H]; 90.7
cyanomethyl: CSC(NCC#N)C(=O)O; CSC([N]CC#N)C(=O)O + [H]; 98.1
aminomethyl: CSC(NCN)C(=O)O; CSC([N]CN)C(=O)O + [H]; 99.3
H: CSC(N)C(=O)O; CSC([NH])C(=O)O + [H]; 101.6

acetamido: CC(=O)NC#CCCN; CC(=O)NC#C[CH]CN + [H]; 88.8
propargyl: C#CCC#CCCN; C#CCC#C[CH]CN + [H]; 89.5
aminomethyl: NCC#CCCN; NCC#C[CH]CN + [H]; 89.6
methyl: CC#CCCN; CC#C[CH]CN + [H]; 89.6
2-oxopropyl: CC(=O)CC#CCCN; CC(=O)CC#C[CH]CN + [H]; 89.7
benzyl: NCCC#CCc1ccccc1; NC[CH]C#CCc1ccccc1 + [H]; 89.9
allyl: C=CCC#CCCN; C=CCC#C[CH]CN + [H]; 89.9
2-hydroxyethyl: NCCC#CCCO; NC[CH]C#CCCO + [H]; 89.9
H: C#CCCN; C#C[CH]CN + [H]; 90.1

**Deprotonation enthalpy**

substituent: molecule; product; deprotonation enthalpy (kcal/mol)
nitro: NC(Br)C(=O)OC[N+](=O)[O-]; N[C-](Br)C(=O)OC[N+](=O)[O-]; 352.0
cyano: N#CCOC(=O)C(N)Br; N#CCOC(=O)[C-](N)Br; 355.1
chloro: NC(Br)C(=O)OCCl; N[C-](Br)C(=O)OCCl; 356.6
trifluoromethyl: NC(Br)C(=O)OCC(F)(F)F; N[C-](Br)C(=O)OCC(F)(F)F; 357.6
acetyl: CC(=O)COC(=O)C(N)Br; CC(=O)COC(=O)[C-](N)Br; 357.7
acetamido: CC(=O)NCOC(=O)C(N)Br; CC(=O)NCOC(=O)[C-](N)Br; 358.3
formyl: NC(Br)C(=O)OCC=O; N[C-](Br)C(=O)OCC=O; 358.4
fluoro: NC(Br)C(=O)OCF; N[C-](Br)C(=O)OCF; 358.7
hydroxymethyl: NC(Br)C(=O)OCCO; N[C-](Br)C(=O)OCCO; 359.2
hydroxy: NC(Br)C(=O)OCO; N[C-](Br)C(=O)OCO; 359.6
mercapto: NC(Br)C(=O)OCS; N[C-](Br)C(=O)OCS; 360.0
methoxy: COCOC(=O)C(N)Br; COCOC(=O)[C-](N)Br; 362.2
benzyl: NC(Br)C(=O)OCCc1ccccc1; N[C-](Br)C(=O)OCCc1ccccc1; 363.0
ethynyl: C#CCOC(=O)C(N)Br; C#CCOC(=O)[C-](N)Br; 363.6
vinyl: C=CCOC(=O)C(N)Br; C=CCOC(=O)[C-](N)Br; 365.3
amino: NCOC(=O)C(N)Br; NCOC(=O)[C-](N)Br; 366.7
isopropyl: CC(C)COC(=O)C(N)Br; CC(C)COC(=O)[C-](N)Br; 366.8
ethyl: CCCOC(=O)C(N)Br; CCCOC(=O)[C-](N)Br; 367.8
methyl: CCOC(=O)C(N)Br; CCOC(=O)[C-](N)Br; 368.0
H: COC(=O)C(N)Br; COC(=O)[C-](N)Br; 368.0